Geometry and vibrations (calculated, isolated molecules, Å, at the energy minimum):

OB(O)c1ccncn1, C4H5BN2O2:

Vibrational wavenumbers, cm⁻¹: 80, 136, 149, 316, 359, 419, 433, 538, 571, 667, 680, 701, 760, 803, 867, 987, 1008, 1020, 1023, 1063, 1094, 1170, 1180, 1208, 1314, 1396, 1427, 1472, 1508, 1587, 1633, 3179, 3191, 3216, 3766, 3860
Zero-point energy: 267.8 kJ/mol
Entropy at 298.15 K (vibrations below 60 cm^-1 counted as 60): 360.5 J/(mol K)
Rotational constants (GHz): 3.894, 1.180, 0.906

14
OB(O)c1ccncn1 C4H5BN2O2
H -1.204 2.820 0.892
C -0.881 1.974 0.299
H 0.848 -2.132 -1.264
O 1.094 -2.454 -0.388
B 0.763 -1.520 0.532
H -0.154 0.791 1.954
N -1.071 2.070 -1.018
H 1.409 -2.549 2.038
O 0.997 -1.702 1.855
C -0.668 1.023 -1.740
N -0.101 -0.091 -1.285
C -0.302 0.859 0.887
C 0.087 -0.179 0.048
H -0.817 1.090 -2.809

OB(O)c1nccc(-c2ccc(Cl)cc2)n1, C10H8BClN2O2:

Vibrational wavenumbers, cm⁻¹: 36, 47, 65, 88, 137, 142, 177, 238, 276, 315, 320, 397, 403, 414, 469, 493, 520, 565, 575, 629, 640, 674, 680, 706, 742, 750, 818, 838, 841, 846, 876, 971, 991, 1008, 1010, 1031, 1038, 1074, 1094, 1117, 1124, 1136, 1198, 1201, 1226, 1299, 1325, 1328, 1355, 1419, 1450, 1482, 1508, 1533, 1590, 1616, 1624, 1645, 3179, 3194, 3208, 3216, 3220, 3222, 3812, 3820
Zero-point energy: 454.4 kJ/mol
Entropy at 298.15 K (vibrations below 60 cm^-1 counted as 60): 488.1 J/(mol K)
Rotational constants (GHz): 1.262, 0.197, 0.172

24
OB(O)c1nccc(-c2ccc(Cl)cc2)n1 C10H8BClN2O2
C -1.385 -2.370 -2.742
H 2.525 2.913 3.142
N 0.491 1.970 2.427
H -2.560 -1.297 0.226
C 0.140 -0.804 -1.764
H 1.063 -0.246 -1.795
H 3.291 0.653 0.184
C -0.193 -1.659 -2.804
H -3.156 -2.812 -1.621
C -0.709 -0.648 -0.667
Cl -1.805 -3.439 -4.034
N 0.965 0.587 0.544
C -1.899 -1.376 -0.626
H -1.482 2.114 3.007
C -0.801 1.663 2.297
C 1.324 1.418 1.532
C -1.268 0.819 1.304
C -0.332 0.273 0.426
H -2.323 0.613 1.211
H 0.459 -1.776 -3.657
C -2.242 -2.240 -1.657
B 2.865 1.779 1.655
O 3.280 2.627 2.619
O 3.753 1.237 0.792